Reaction energies, computed (isolated molecules, 298.15 K, ±0.8 kcal/mol):

| reaction | type | ΔH (kcal/mol) | ΔG (kcal/mol) |
| --- | --- | --- | --- |
| O=[N+]([O-])CCCCCC(F)(F)F + chlorine (ClCl) = O=[N+]([O-])CCCCC(Cl)C(F)(F)F + hydrogen chloride (Cl) | chlorination of a saturated carbon | -25.3 | -24.4 |
| CN(C)c1cc(O)oc1-c1ccccc1 + chlorine (ClCl) = CN(C)c1c(-c2ccccc2)oc(O)c1Cl + hydrogen chloride (Cl) | chlorination of the aromatic ring | -25.2 | -25.0 |